Computed positions (Å) and forces (eV/Å, ±0.009), one bond to hydrogen stretched or pressed. Atoms in the order of the SMILES, hydrogens last

molecule	bond	relaxed length (Å)	length (Å)	force on H, away from its neighbour (eV/Å)	energy above the relaxed shape (eV)
COC(=O)C[C@](O)(C#N)C(C)=O	C5–H17	1.087	0.999	3.839	0.155
COC[C@@H]1CC[C@@H]([SiH3])CC1	C3–H15	1.098	0.967	6.086	0.352
N[C@](O)(CO)Cc1ccncc1	C8–H21	1.081	1.189	-2.767	0.165
C=C(C)CSC(=O)CCCl	C9–H20	1.084	0.999	3.762	0.149
N#C[C@](N)(Cc1ccc(C(F)(F)F)cc1)C(F)F	C8–H24	1.080	0.994	3.959	0.158
NC(=O)C(=C=O)CO	N1–H9	1.003	1.304	-5.752	1.176
C/N=C(/C)OC	C6–H13	1.089	1.415	-4.402	0.978

# COC(=O)C[C@](O)(C#N)C(C)=O

atom	x (Å)	y (Å)	z (Å)	Fx (eV/Å)	Fy (eV/Å)	Fz (eV/Å)
C1	0.940	-3.258	-0.928	0.028	-0.017	-0.026
O2	1.370	-1.891	-0.843	-0.001	0.033	0.003
C3	0.514	-1.084	-0.219	-0.014	0.024	0.057
O4	-0.536	-1.441	0.254	-0.038	-0.029	0.006
C5	1.023	0.333	-0.145	-2.736	-0.544	2.352
C6	-0.107	1.309	-0.477	-0.066	0.004	0.046
O7	-0.504	1.108	-1.797	0.013	-0.007	-0.008
C8	0.404	2.689	-0.288	-0.021	-0.066	-0.010
N9	0.805	3.756	-0.097	0.024	0.062	0.010
C10	-1.350	1.177	0.451	0.041	0.018	0.024
C11	-1.148	1.218	1.932	-0.005	-0.037	-0.015
O12	-2.426	1.103	-0.088	-0.027	-0.002	-0.018
H13	-0.004	-3.318	-1.460	-0.006	-0.002	-0.001
H14	1.724	-3.773	-1.471	-0.013	0.009	0.012
H15	0.820	-3.675	0.068	-0.002	-0.003	0.010
H16	1.404	0.515	0.860	-0.043	-0.009	0.050
H17	1.769	0.472	-0.795	2.864	0.537	-2.500
H18	-1.476	1.101	-1.771	0.002	0.001	0.003
H19	-0.468	2.023	2.206	0.012	0.009	0.006
H20	-2.107	1.354	2.420	-0.006	0.009	0.005
H21	-0.714	0.270	2.250	-0.004	0.010	-0.004

# COC[C@@H]1CC[C@@H]([SiH3])CC1

atom	x (Å)	y (Å)	z (Å)	Fx (eV/Å)	Fy (eV/Å)	Fz (eV/Å)
C1	3.893	0.219	-1.925	-0.040	-0.024	0.007
O2	2.711	-0.325	-1.388	0.136	-0.142	0.055
C3	1.685	0.640	-1.317	1.096	-1.878	5.316
C4	0.448	0.020	-0.705	0.038	-0.012	0.141
C5	-0.708	1.016	-0.728	0.017	0.003	-0.008
C6	-1.970	0.428	-0.104	-0.016	0.000	0.023
C7	-1.716	-0.062	1.327	-0.001	0.015	-0.006
Si8	-3.263	-0.796	2.086	-0.008	-0.003	0.016
C9	-0.550	-1.058	1.346	0.011	-0.016	-0.012
C10	0.708	-0.464	0.719	-0.027	-0.014	-0.018
H11	4.270	1.035	-1.300	0.012	0.008	0.004
H12	3.728	0.604	-2.936	0.021	0.002	-0.016
H13	4.632	-0.576	-1.961	-0.005	0.016	-0.008
H14	2.016	1.493	-0.707	0.009	-0.019	0.127
H15	1.487	0.973	-2.203	-1.238	2.060	-5.592
H16	0.173	-0.845	-1.318	0.001	-0.006	-0.012
H17	-0.418	1.913	-0.170	0.000	0.000	0.005
H18	-0.909	1.331	-1.755	-0.010	0.010	-0.011
H19	-2.308	-0.415	-0.716	-0.005	-0.006	-0.010
H20	-2.773	1.168	-0.117	0.008	-0.002	-0.005
H21	-1.433	0.805	1.938	0.001	-0.005	-0.002
H22	-4.364	0.193	2.088	0.006	-0.007	-0.001
H23	-3.692	-1.974	1.300	0.000	0.002	0.000
H24	-3.008	-1.227	3.478	-0.002	0.004	-0.012
H25	-0.340	-1.379	2.368	-0.005	-0.005	0.012
H26	-0.836	-1.956	0.787	0.003	0.013	0.012
H27	1.044	0.387	1.322	-0.007	0.006	-0.002
H28	1.516	-1.194	0.715	0.002	0.001	-0.003

# N[C@](O)(CO)Cc1ccncc1

atom	x (Å)	y (Å)	z (Å)	Fx (eV/Å)	Fy (eV/Å)	Fz (eV/Å)
N1	1.671	-0.741	-0.605	-0.014	-0.002	0.014
C2	1.131	0.600	-0.676	0.014	-0.023	-0.017
O3	0.436	0.866	-1.886	0.021	0.013	-0.001
C4	2.314	1.561	-0.696	0.023	0.022	0.018
O5	3.140	1.387	0.432	0.001	-0.038	-0.012
C6	0.242	0.875	0.545	-0.022	-0.013	-0.013
C7	-0.935	-0.051	0.624	0.007	0.117	-0.045
C8	-2.124	0.223	-0.053	-0.252	2.189	-1.299
C9	-3.169	-0.692	0.005	-0.071	0.055	-0.049
N10	-3.114	-1.841	0.682	0.015	0.026	-0.009
C11	-1.980	-2.094	1.339	0.022	-0.023	0.021
C12	-0.880	-1.245	1.342	-0.055	0.011	-0.044
H13	2.104	-0.973	-1.491	-0.005	0.001	-0.002
H14	0.948	-1.426	-0.425	0.013	0.002	-0.005
H15	-0.348	0.310	-1.911	-0.022	-0.004	0.005
H16	1.955	2.588	-0.688	-0.005	0.002	-0.003
H17	2.863	1.397	-1.630	-0.004	-0.003	-0.005
H18	3.273	0.435	0.511	-0.007	0.034	0.004
H19	-0.101	1.905	0.460	-0.005	-0.002	0.009
H20	0.856	0.790	1.439	0.012	0.000	0.012
H21	-2.255	1.238	-0.659	0.310	-2.362	1.408
H22	-4.098	-0.491	-0.514	0.006	-0.003	-0.001
H23	-1.950	-3.023	1.894	-0.006	0.003	-0.002
H24	0.006	-1.507	1.903	0.024	-0.002	0.018

# C=C(C)CSC(=O)CCCl

atom	x (Å)	y (Å)	z (Å)	Fx (eV/Å)	Fy (eV/Å)	Fz (eV/Å)
C1	-1.971	-2.926	-0.184	0.032	-0.014	0.002
C2	-1.180	-1.919	0.192	-0.018	0.020	-0.003
C3	0.300	-2.064	0.366	-0.003	-0.001	0.006
C4	-1.760	-0.563	0.472	0.004	-0.018	-0.012
S5	-1.203	0.683	-0.723	-0.004	0.003	0.006
C6	0.082	1.460	0.202	-0.005	-0.008	-0.001
O7	0.394	1.153	1.328	-0.003	0.000	0.005
C8	0.773	2.578	-0.553	-0.052	-0.016	0.026
C9	2.274	2.485	-0.396	-1.655	-2.825	1.529
Cl10	2.902	1.031	-1.224	0.004	-0.031	-0.006
H11	-3.037	-2.790	-0.305	-0.019	0.006	0.002
H12	-1.568	-3.910	-0.376	-0.005	0.007	0.001
H13	0.837	-1.385	-0.298	0.005	-0.001	-0.003
H14	0.618	-3.082	0.154	0.006	-0.011	-0.006
H15	0.593	-1.805	1.384	0.000	0.005	0.008
H16	-2.846	-0.579	0.419	-0.002	0.002	0.000
H17	-1.446	-0.190	1.447	0.000	0.002	-0.001
H18	0.431	3.518	-0.111	0.006	-0.016	-0.007
H19	0.487	2.571	-1.604	0.007	0.002	0.010
H20	2.733	3.272	-0.805	1.738	2.941	-1.577
H21	2.546	2.394	0.651	-0.037	-0.049	0.020

# N#C[C@](N)(Cc1ccc(C(F)(F)F)cc1)C(F)F

atom	x (Å)	y (Å)	z (Å)	Fx (eV/Å)	Fy (eV/Å)	Fz (eV/Å)
N1	1.728	-2.733	-0.971	0.000	0.014	0.020
C2	1.801	-1.960	-0.114	-0.005	-0.023	-0.035
C3	1.834	-0.964	0.982	-0.006	0.011	0.010
N4	0.869	-1.232	2.031	0.018	-0.001	0.000
C5	1.610	0.448	0.406	0.013	-0.002	0.003
C6	0.230	0.634	-0.162	-0.004	0.015	0.009
C7	-0.790	1.169	0.626	0.036	-0.030	-0.057
C8	-2.074	1.321	0.118	2.751	-1.489	-2.175
C9	-2.342	0.939	-1.191	0.039	-0.024	-0.037
C10	-3.739	1.059	-1.726	0.001	-0.008	-0.010
F11	-4.389	2.101	-1.195	0.019	-0.015	0.009
F12	-3.757	1.209	-3.053	0.004	0.006	0.014
F13	-4.465	-0.034	-1.448	-0.003	0.008	0.005
C14	-1.337	0.407	-1.990	-0.007	0.009	-0.007
C15	-0.057	0.259	-1.475	0.014	-0.005	0.025
C16	3.210	-1.004	1.641	0.008	0.007	0.005
F17	4.180	-0.773	0.729	-0.007	-0.003	0.011
F18	3.428	-2.231	2.170	-0.002	0.005	-0.005
H19	-0.072	-1.143	1.671	-0.003	-0.001	-0.010
H20	0.981	-2.176	2.379	-0.001	-0.004	0.007
H21	1.769	1.151	1.225	0.000	-0.009	-0.012
H22	2.365	0.631	-0.357	-0.007	0.000	0.005
H23	-0.576	1.474	1.641	-0.003	0.004	0.006
H24	-2.794	1.711	0.681	-2.863	1.553	2.250
H25	-1.550	0.121	-3.008	-0.001	-0.009	-0.015
H26	0.725	-0.154	-2.097	0.009	-0.006	-0.013
H27	3.277	-0.264	2.437	0.001	-0.006	-0.002

# NC(=O)C(=C=O)CO

atom	x (Å)	y (Å)	z (Å)	Fx (eV/Å)	Fy (eV/Å)	Fz (eV/Å)
N1	1.849	1.120	0.178	2.752	-2.292	-3.830
C2	0.651	0.595	0.562	0.092	-0.343	-0.303
O3	0.131	0.870	1.632	0.070	0.106	0.061
C4	-0.045	-0.294	-0.383	-0.059	-0.010	0.012
C5	0.291	-0.342	-1.657	-0.006	0.017	0.035
O6	0.595	-0.397	-2.774	0.016	-0.009	-0.017
C7	-1.289	-0.995	0.123	-0.014	0.035	-0.021
O8	-2.305	-0.084	0.464	0.004	-0.020	0.005
H9	2.570	0.519	-0.727	-3.126	2.585	4.080
H10	2.339	1.649	0.879	0.268	-0.069	-0.032
H11	-1.002	-1.598	0.986	0.003	-0.009	0.018
H12	-1.690	-1.654	-0.642	0.005	-0.008	-0.006
H13	-1.929	0.473	1.154	-0.003	0.017	0.002

# C/N=C(/C)OC

atom	x (Å)	y (Å)	z (Å)	Fx (eV/Å)	Fy (eV/Å)	Fz (eV/Å)
C1	0.542	0.549	-2.263	0.007	-0.028	-0.048
N2	1.221	0.206	-1.022	-0.057	0.009	0.006
C3	0.491	-0.021	-0.014	0.213	-0.016	0.036
C4	1.092	-0.385	1.306	0.052	-0.017	-0.014
O5	-0.868	0.057	-0.118	-0.370	-0.223	0.440
C6	-1.664	-0.181	1.034	0.693	-3.294	0.871
H7	-0.061	1.452	-2.152	-0.002	0.014	0.000
H8	-0.127	-0.251	-2.586	0.009	0.011	0.004
H9	1.288	0.716	-3.035	-0.013	0.001	0.022
H10	2.169	-0.401	1.184	-0.006	0.016	-0.007
H11	0.754	-1.364	1.642	0.001	0.026	-0.007
H12	0.831	0.340	2.076	-0.010	0.000	0.016
H13	-1.485	-1.494	1.529	-0.657	4.094	-1.482
H14	-2.693	-0.061	0.710	0.018	-0.298	0.038
H15	-1.451	0.539	1.823	0.123	-0.297	0.124